**Conformers (calculated, isolated molecules, atoms numbered as in the SMILES, hydrogens last, ±0.4 kJ/mol)**

CCO[C@H]1C[C@H](F)NCC[C@H]2CCNC[C@@H]21

conformer,shape,relative energy (kJ/mol)
1,C1-C2-O3-C4 -176°; C2-O3-C4-C5 87°; C10 on C11 equatorial; C4 on C16 equatorial,0.0
2,C1-C2-O3-C4 -174°; C2-O3-C4-C5 83°; C10 on C11 equatorial; C4 on C16 equatorial,4.7
3,C1-C2-O3-C4 83°; C2-O3-C4-C5 83°; C10 on C11 equatorial; C4 on C16 equatorial,7.7

CCO[C@H]1C[C@H](F)NCC[C@@H]2CCNC[C@H]21

conformer,shape,relative energy (kJ/mol)
1,C1-C2-O3-C4 -167°; C2-O3-C4-C5 167°; C10 on C11 equatorial; C4 on C16 equatorial,0.0
2,C1-C2-O3-C4 180°; C2-O3-C4-C5 81°; C10 on C11 equatorial; C4 on C16 equatorial,5.6
3,C1-C2-O3-C4 175°; C2-O3-C4-C5 74°; C10 on C11 equatorial; C4 on C16 equatorial,13.6

CCO[C@H]1C[C@H](F)NCC[C@@H]2CCNC[C@@H]21

conformer,shape,relative energy (kJ/mol)
1,C1-C2-O3-C4 -177°; C2-O3-C4-C5 79°; C10 on C11 axial; C4 on C16 equatorial,0.0
2,C1-C2-O3-C4 80°; C2-O3-C4-C5 80°; C10 on C11 axial; C4 on C16 equatorial,3.0
3,C1-C2-O3-C4 178°; C2-O3-C4-C5 78°; C10 on C11 equatorial; C4 on C16 axial; hydrogen bond N14-H···O3 2.28 Å,7.3
4,C1-C2-O3-C4 164°; C2-O3-C4-C5 -70°; C10 on C11 axial; C4 on C16 equatorial,15.0
5,C1-C2-O3-C4 -165°; C2-O3-C4-C5 -37°; C10 on C11 equatorial; C4 on C16 axial; hydrogen bond N14-H···O3 2.28 Å,22.6

CCO[C@H]1C[C@@H](F)NCC[C@H]2CCNC[C@H]21

conformer,shape,relative energy (kJ/mol)
1,C1-C2-O3-C4 168°; C2-O3-C4-C5 66°; C10 on C11 equatorial; C4 on C16 axial,0.0
2,C1-C2-O3-C4 -179°; C2-O3-C4-C5 89°; C10 on C11 axial; C4 on C16 equatorial; hydrogen bond N8-H···O3 2.10 Å,6.9
3,C1-C2-O3-C4 -73°; C2-O3-C4-C5 108°; C10 on C11 equatorial; C4 on C16 axial,9.4
4,C1-C2-O3-C4 -176°; C2-O3-C4-C5 91°; C10 on C11 equatorial; C4 on C16 axial,17.4
5,C1-C2-O3-C4 -76°; C2-O3-C4-C5 117°; C10 on C11 equatorial; C4 on C16 axial,20.8

CCO[C@H]1C[C@](N)(CO)[C@H](B(O)O)N1

conformer,shape,relative energy (kJ/mol)
1,C1-C2-O3-C4 178°; C2-O3-C4-C5 176°; C5-C6-N7-H23 43°; C5-C6-C8-O9 65°; C6-C8-O9-H27 173°; hydrogen bond O13-H···N7 2.07 Å,0.0
2,C1-C2-O3-C4 177°; C2-O3-C4-C5 81°; C5-C6-N7-H23 69°; C5-C6-C8-O9 -177°; C6-C8-O9-H27 -41°; hydrogen bond O9-H···N7 2.20 Å; hydrogen bond O12-H···N14 2.28 Å,1.9
3,C1-C2-O3-C4 107°; C2-O3-C4-C5 -177°; C5-C6-N7-H23 52°; C5-C6-C8-O9 -167°; C6-C8-O9-H27 -53°; hydrogen bond O13-H···N7 2.27 Å,8.8
4,C1-C2-O3-C4 -81°; C2-O3-C4-C5 178°; C5-C6-N7-H23 43°; C5-C6-C8-O9 -169°; C6-C8-O9-H27 169°; hydrogen bond O13-H···N7 2.20 Å,17.7
5,C1-C2-O3-C4 -72°; C2-O3-C4-C5 107°; C5-C6-N7-H23 -70°; C5-C6-C8-O9 -164°; C6-C8-O9-H27 -179°,43.2

CCO[C@H]1C[C@@](N)(CO)[C@H](B(O)O)N1

conformer,shape,relative energy (kJ/mol)
1,C1-C2-O3-C4 -81°; C2-O3-C4-C5 177°; C5-C6-N7-H23 78°; C5-C6-C8-O9 -64°; C6-C8-O9-H27 -174°; hydrogen bond O12-H···N7 1.84 Å,0.0
2,C1-C2-O3-C4 179°; C2-O3-C4-C5 166°; C5-C6-N7-H23 -175°; C5-C6-C8-O9 178°; C6-C8-O9-H27 91°; hydrogen bond O12-H···N14 2.13 Å; hydrogen bond O13-H···O9 1.97 Å,1.8
3,C1-C2-O3-C4 110°; C2-O3-C4-C5 -179°; C5-C6-N7-H23 176°; C5-C6-C8-O9 59°; C6-C8-O9-H27 175°,2.4
4,C1-C2-O3-C4 179°; C2-O3-C4-C5 175°; C5-C6-N7-H23 74°; C5-C6-C8-O9 -64°; C6-C8-O9-H27 -178°,12.1
5,C1-C2-O3-C4 180°; C2-O3-C4-C5 -179°; C5-C6-N7-H23 63°; C5-C6-C8-O9 -48°; C6-C8-O9-H27 82°,23.1